Computed enthalpies of isomers (gas phase, 298.15 K)

**C5H5NO5 (±0.009 eV)**

isomer                            ΔH relative to the lowest isomer listed (eV)
O=C(O)[C@@H]1C(=O)NC(=O)[C@@H]1O  0.023
O=C(O)[C@@H]1C(=O)NC(=O)[C@H]1O   0.000

**C13H9N5 (±0.03 eV)**

isomer                         ΔH relative to the lowest isomer listed (eV)
C(=N\c1ncc2ccccc2n1)/c1ccncn1  0.000
C(=N\c1cccc2ncncc12)/c1ccncn1  0.143
c1ccc(/N=N/c2ccc3nnccc3n2)cc1  1.915

**C9H14O2 (±0.009 eV)**

isomer                 ΔH relative to the lowest isomer listed (eV)
CCC(=O)/C=C(/O)C1CCC1  0.467
CCC(=O)/C=C(\O)C1CCC1  0.000

**C8H13F (±0.008 eV)**

isomer                  ΔH relative to the lowest isomer listed (eV)
C=CC[C@@H]1CC[C@H]1CF   0.000
C=CC[C@@H]1CC[C@@H]1CF  0.075